Reaction thermochemistry, computed (gas phase, 298.15 K, machine-learned potential, ±2 kJ/mol):

reaction: heat of reaction (kJ/mol)
CC(=O)CCC=N + methane (C) -> acetaldehyde (CC=O) + CCCC=N: 49
CC(=O)CCC=N + methane (C) -> C=N + CCCC(C)=O: 43
CC(=O)NCC(=N)O + water (O) -> acetic acid (CC(=O)O) + N=C(O)CN: 26
CC(=O)NCC(=N)O + hydrogen ([H][H]) -> CC(=O)NCC(N)O: -60
CC(=O)NCC=N + methane (C) -> C=N + CCNC(C)=O: 42
CC(=O)NCC=N + chlorine (ClCl) -> N=CCNC(=O)CCl + hydrogen chloride (Cl): -111
CC(=O)OCC(=N)O + chlorine (ClCl) -> N=C(O)COC(=O)CCl + hydrogen chloride (Cl): -93
CC(=O)OCC(=N)O + chlorine (ClCl) -> CC(=O)OC(Cl)C(=N)O + hydrogen chloride (Cl): -110